## Conformers of CC(=O)ON1CCN(O)CC1, calculated (isolated molecules, atoms numbered as in the SMILES, hydrogens last, machine-learned potential, ±0.4 kJ/mol)

{"conformer": "1", "shape": "C1-C2-O4-N5 177°; C2-O4-N5-C6 -158°; C7-N8-O9-H19 123°; O4 on N5 equatorial; O9 on N8 axial", "relative_energy_kj_per_mol": 0.00}
{"conformer": "2", "shape": "C1-C2-O4-N5 180°; C2-O4-N5-C6 -122°; C7-N8-O9-H19 -122°; O4 on N5 equatorial; O9 on N8 equatorial", "relative_energy_kj_per_mol": 1.77}
{"conformer": "3", "shape": "C1-C2-O4-N5 0°; C2-O4-N5-C6 -122°; C7-N8-O9-H19 -122°; O4 on N5 equatorial; O9 on N8 equatorial", "relative_energy_kj_per_mol": 4.68}
{"conformer": "4", "shape": "C1-C2-O4-N5 1°; C2-O4-N5-C6 -123°; C7-N8-O9-H19 122°; O4 on N5 equatorial; O9 on N8 axial", "relative_energy_kj_per_mol": 7.34}
{"conformer": "5", "shape": "C1-C2-O4-N5 180°; C2-O4-N5-C6 -123°; C7-N8-O9-H19 60°; O4 on N5 equatorial; O9 on N8 equatorial", "relative_energy_kj_per_mol": 10.31}